Calculated geometry (gas phase, Å, at the energy minimum)

27
C13H12O2
C -2.8741 -0.9878 -0.5764
C -2.0741 -0.7859 -1.8730
C -0.6546 -0.4661 0.1421
C 1.6254 1.2102 0.5505
H -0.8581 0.5207 0.5759
H -3.6688 -1.7194 -0.6934
H -2.1473 -1.3346 1.4721
H -3.3302 -0.0413 -0.2841
H -3.6396 1.5032 -4.3500
C -0.6944 -0.3137 -1.3838
C 2.4973 -0.6115 1.8763
H 2.7290 3.0378 0.6558
H 4.2681 -0.1973 2.9970
C -2.6786 0.0974 -2.8553
C 1.5415 -0.1025 0.9999
C -1.8116 -1.4058 0.4412
H -1.8874 -1.7622 -2.3332
H -1.4820 -2.4299 0.2568
O 0.2096 0.0651 -2.0760
O 0.5578 -0.9819 0.6286
C 2.6638 2.0184 1.0090
H 4.4191 2.1584 2.2363
C -3.1935 0.8476 -3.6446
C 3.5308 0.2014 2.3147
H 0.9276 1.5921 -0.1785
H 2.4087 -1.6376 2.2026
C 3.6158 1.5250 1.8894

Structure: C#C[C@@H]1CC[C@@H](Oc2ccccc2)C1=O

20
C9H7Cl2NO
O -0.6293 -1.5145 2.7759
H -0.1226 2.3928 -0.3520
C -1.4228 0.1778 -2.5364
C -0.4508 1.4432 -0.7544
Cl -2.1119 0.1112 -4.1223
C -1.3055 -0.9876 -1.7926
H -0.6671 -1.8343 0.0638
H 0.0362 1.2700 1.8764
H -1.6477 -1.9255 -2.2036
Cl 2.7143 -0.3429 -0.0241
C 0.2482 -0.8613 2.2893
H 2.2384 -1.5561 2.8603
H -1.1078 2.2958 -2.6199
C 1.8815 0.1528 1.4700
C -0.7482 -0.9283 -0.5208
C -1.0015 1.3992 -2.0278
C 0.3345 0.3619 1.3522
N 1.6189 -0.9201 2.3860
C -0.3111 0.2841 0.0077
H 2.4543 0.9816 1.8723

Structure: O=C1N[C@@H](Cl)[C@H]1c1ccc(Cl)cc1

26
C9H12N2O3
N -3.7305 -2.5537 -0.7284
H -4.1403 -2.7460 0.1712
C 1.9105 0.4033 0.3286
C 1.2519 2.2006 1.7526
H 0.2442 2.2758 1.3516
H 3.7259 1.0623 1.5373
H -0.1174 -0.7922 1.4544
H 2.0589 -0.6771 0.4502
H 1.9015 2.8938 1.2123
H 1.1830 1.0011 -1.4564
O 4.1420 1.2281 0.6770
C 3.2074 0.9931 -0.2473
C -0.6877 -0.8491 0.5378
H -2.1204 -2.2069 1.3653
H -2.7999 -1.0062 -2.6825
H -4.4365 -2.2326 -1.3706
O 3.3805 1.1978 -1.4157
C -1.0737 -0.1781 -1.7319
H -0.7823 0.3893 -2.6066
N 0.8447 0.7121 -0.5504
H 1.2553 2.4489 2.8090
C -1.8319 -1.6397 0.4896
C -2.2152 -0.9626 -1.7728
O 1.7332 0.8610 1.6647
C -0.2914 -0.1146 -0.5782
C -2.6118 -1.7081 -0.6608

Structure: CO[C@@H](Nc1ccc(N)cc1)C(=O)O